## Proton affinities, calculated (isolated molecules, 298.15 K, ±0.02 eV)

### CC(C)C1CCN(C(N)=O)CC1

| ion formed | atom | proton affinity (eV) |
| --- | --- | --- |
| CC(C)C1CCN(C(N)=[OH+])CC1 | O | 9.591 |

### CC(C)C1CCN(C)CC1

| ion formed | atom | proton affinity (eV) |
| --- | --- | --- |
| CC(C)C1CC[NH+](C)CC1 | N | 10.111 |

### CC(C)C1CCN(C2CC2)CC1

| ion formed | atom | proton affinity (eV) |
| --- | --- | --- |
| CC(C)C1CC[NH+](C2CC2)CC1 | N | 10.102 |

### CC(C)C1CCN(C=O)CC1

| ion formed | atom | proton affinity (eV) |
| --- | --- | --- |
| CC(C)C1CCN(C=[OH+])CC1 | O | 9.433 |

### CC(C)C1CCN(CN)CC1

| ion formed | atom | proton affinity (eV) |
| --- | --- | --- |
| CC(C)C1CC[NH+](CN)CC1 | N | 10.259 |
| CC(C)C1CCN(C[NH3+])CC1 | N | 9.621 |

### CC(C)C1CCN(Cc2ccccc2)CC1

| ion formed | atom | proton affinity (eV) |
| --- | --- | --- |
| CC(C)C1CC[NH+](Cc2ccccc2)CC1 | N | 10.262 |